**Computed reaction thermochemistry (isolated molecules, 298.15 K, ±0.7 kcal/mol)**

reaction                                                                            reaction enthalpy (kcal/mol)
NC(=O)CCCC(F)(F)F + chlorine, ClCl = NC(=O)C(Cl)CCC(F)(F)F + hydrogen chloride, Cl  -28.8
CSc1ccnc(C(F)(F)F)c1 + methane, C = CSc1ccnc(C)c1 + fluoroform, FC(F)F              2.6
C=C(C)c1ccncn1 + chlorine, ClCl = C=C(C)c1ncncc1Cl + hydrogen chloride, Cl          -25.0